Calculated forces (±0.009 eV/Å), one bond to hydrogen stretched or pressed. Atoms in the order of the SMILES, hydrogens last

molecule,bond,relaxed length (Å),length (Å),"force on H, away from its neighbour (eV/Å)",energy above the relaxed shape (eV)
C[S@@](=O)/C=C(/O)COC(F)(F)F,C7–H19,1.083,1.408,-4.733,1.033